**Vibrations (computed, isolated molecules, harmonic)**

COC(=O)[C@H]1C[N@@]1B(O)O, C4H8BNO4

Frequencies (harmonic, cm-1): 42, 65, 114, 140, 156, 193, 224, 327, 334, 387, 413, 449, 510, 534, 657, 684, 708, 791, 875, 956, 967, 1006, 1032, 1047, 1053, 1114, 1134, 1159, 1186, 1217, 1240, 1290, 1404, 1438, 1478, 1493, 1497, 1508, 1522, 1794, 3068, 3107, 3151, 3183, 3188, 3207, 3887, 3897
Zero-point energy: 3.771 eV
Entropy at 298.15 K (vibrations below 60 cm^-1 counted as 60): 421.4 J/(mol K)
Rotational constants (GHz): 2.464, 0.890, 0.771

CO/C(=C\c1ccc2ccncc2c1)c1cccnn1, C16H13N3O

Frequencies (harmonic, cm-1): 22, 36, 51, 69, 79, 112, 158, 168, 182, 188, 250, 256, 314, 331, 375, 398, 407, 450, 476, 481, 510, 528, 547, 638, 655, 662, 692, 700, 762, 766, 791, 799, 808, 829, 837, 861, 913, 921, 932, 959, 962, 972, 984, 993, 1004, 1015, 1040, 1054, 1067, 1099, 1125, 1161, 1165, 1177, 1182, 1189, 1202, 1221, 1236, 1271, 1288, 1310, 1352, 1368, 1391, 1421, 1425, 1453, 1464, 1482, 1484, 1500, 1512, 1539, 1594, 1606, 1619, 1634, 1668, 1692, 3024, 3096, 3145, 3149, 3176, 3181, 3186, 3193, 3195, 3199, 3209, 3210, 3226
Zero-point energy: 7.007 eV
Entropy at 298.15 K (vibrations below 60 cm^-1 counted as 60): 540.9 J/(mol K)
Rotational constants (GHz): 1.116, 0.148, 0.133

Nc1ccc([C@H]2C(=O)NC(=O)[C@H]2C2CC2)cc1, C13H14N2O2

Frequencies (harmonic, cm-1): 27, 43, 48, 85, 125, 133, 149, 175, 239, 260, 279, 289, 356, 370, 394, 415, 436, 502, 530, 578, 613, 633, 648, 654, 664, 718, 724, 747, 769, 805, 828, 832, 840, 848, 897, 902, 944, 948, 956, 969, 996, 1035, 1053, 1056, 1076, 1095, 1130, 1147, 1164, 1190, 1196, 1204, 1219, 1227, 1243, 1276, 1302, 1308, 1318, 1349, 1359, 1370, 1376, 1426, 1472, 1476, 1519, 1563, 1634, 1659, 1677, 1799, 1839, 3032, 3082, 3146, 3151, 3155, 3161, 3172, 3181, 3193, 3233, 3246, 3568, 3623, 3670
Zero-point energy: 6.865 eV
Entropy at 298.15 K (vibrations below 60 cm^-1 counted as 60): 510.5 J/(mol K)
Rotational constants (GHz): 0.839, 0.332, 0.268

CO[C@H]1NCN[C@@H]2CCC[C@@]21C(=O)Nc1ccccc1, C15H21N3O2

Frequencies (harmonic, cm-1): 25, 32, 59, 75, 84, 112, 125, 154, 174, 199, 220, 225, 249, 275, 288, 340, 360, 380, 413, 414, 453, 503, 519, 540, 554, 580, 599, 624, 651, 682, 701, 729, 763, 770, 785, 812, 822, 849, 861, 894, 921, 933, 941, 945, 972, 984, 999, 1004, 1015, 1023, 1048, 1052, 1071, 1081, 1108, 1116, 1118, 1145, 1150, 1170, 1172, 1187, 1198, 1203, 1217, 1225, 1234, 1251, 1274, 1285, 1300, 1318, 1331, 1338, 1347, 1356, 1361, 1370, 1399, 1411, 1435, 1472, 1477, 1479, 1493, 1495, 1499, 1503, 1520, 1522, 1526, 1535, 1599, 1652, 1655, 1737, 2969, 2985, 3022, 3046, 3058, 3064, 3074, 3097, 3103, 3106, 3107, 3121, 3155, 3167, 3184, 3194, 3208, 3257, 3474, 3513, 3545
Zero-point energy: 9.641 eV
Entropy at 298.15 K (vibrations below 60 cm^-1 counted as 60): 563.7 J/(mol K)
Rotational constants (GHz): 0.612, 0.221, 0.198

N#C[C@H]([C@H]1NCNC[C@H]1CCO)[C@H](O)NN, C9H19N5O2

Frequencies (harmonic, cm-1): 36, 47, 65, 103, 111, 126, 139, 150, 179, 188, 224, 229, 242, 264, 293, 320, 327, 372, 382, 407, 457, 477, 491, 527, 545, 579, 605, 648, 738, 780, 797, 808, 829, 868, 906, 933, 953, 966, 985, 990, 1013, 1044, 1063, 1094, 1101, 1119, 1125, 1131, 1156, 1168, 1184, 1199, 1214, 1224, 1237, 1257, 1278, 1310, 1318, 1326, 1344, 1348, 1353, 1377, 1384, 1385, 1394, 1407, 1422, 1433, 1442, 1489, 1490, 1505, 1509, 1519, 1532, 1542, 1677, 2285, 2982, 3012, 3013, 3017, 3023, 3068, 3074, 3081, 3095, 3105, 3109, 3110, 3480, 3496, 3503, 3530, 3589, 3810, 3842
Zero-point energy: 8.333 eV
Entropy at 298.15 K (vibrations below 60 cm^-1 counted as 60): 543.8 J/(mol K)
Rotational constants (GHz): 0.578, 0.465, 0.294

N#C[C@H]([C@H]1NCNC[C@@H]1CCO)[C@H](O)NN, C9H19N5O2

Frequencies (harmonic, cm-1): 36, 52, 60, 73, 90, 116, 120, 130, 140, 192, 218, 239, 254, 261, 282, 306, 339, 364, 380, 414, 426, 461, 502, 536, 568, 637, 693, 733, 760, 766, 778, 809, 856, 880, 908, 926, 928, 966, 990, 1018, 1042, 1060, 1073, 1093, 1104, 1112, 1133, 1136, 1152, 1158, 1186, 1196, 1215, 1240, 1266, 1282, 1290, 1302, 1316, 1322, 1333, 1353, 1362, 1373, 1390, 1393, 1405, 1408, 1418, 1432, 1465, 1488, 1493, 1497, 1523, 1526, 1528, 1528, 1667, 2287, 2945, 3009, 3023, 3026, 3033, 3040, 3072, 3079, 3082, 3085, 3104, 3133, 3442, 3472, 3522, 3549, 3552, 3593, 3846
Zero-point energy: 8.329 eV
Entropy at 298.15 K (vibrations below 60 cm^-1 counted as 60): 553.7 J/(mol K)
Rotational constants (GHz): 0.683, 0.326, 0.262